# Isomers, calculated (isolated molecules, 298.15 K, machine-learned potential, ±1.2 kJ/mol)

## C13H13N5O

isomer	relative enthalpy (kJ/mol)
CC(=O)c1ccnc(/C=C(/NN)c2ccncn2)c1	14
CC(=O)c1ccnc(/C=C(\NN)c2ccncn2)c1	0

## C9H19N

isomer	relative enthalpy (kJ/mol)
CC(C)(C)[C@H]1CC[C@@H]1CN	0
CC(C)(C)[C@H]1CC[C@H]1CN	15

## C14H17F4N3O2S

isomer	relative enthalpy (kJ/mol)
C[C@H]1NC[C@@]2(S(=O)(=O)c3ccc(F)nc3)NCC[C@H]2[C@H]1C(F)(F)F	13
C[C@H]1NC[C@]2(S(=O)(=O)c3ccc(F)nc3)NCC[C@@H]2[C@@H]1C(F)(F)F	0
C[C@H]1NC[C@]2(S(=O)(=O)c3ccc(F)nc3)NCC[C@H]2[C@H]1C(F)(F)F	57
C[C@H]1NC[C@]2(S(=O)(=O)c3ccc(F)nc3)NCC[C@H]2[C@@H]1C(F)(F)F	24